**Proton affinities (computed, gas phase, 298.15 K, from a machine-learned potential, ±0.5 kcal/mol)**

CC(C)CC(N)CC#N:

| ion formed | atom | proton affinity (kcal/mol) |
| --- | --- | --- |
| CC(C)CC([NH3+])CC#N | N | 214.9 |
| CC(C)CC(N)CC#[NH+] | N | 196.6 |

CC(C)CC(N)CCN:

| ion formed | atom | proton affinity (kcal/mol) |
| --- | --- | --- |
| CC(C)CC([NH3+])CCN | N | 237.4 |
| CC(C)CC(N)CC[NH3+] | N | 235.7 |

CC(C)CC(N)CF:

| ion formed | atom | proton affinity (kcal/mol) |
| --- | --- | --- |
| CC(C)CC([NH3+])CF | N | 219.4 |

CCC(N)CBr:

| ion formed | atom | proton affinity (kcal/mol) |
| --- | --- | --- |
| CCC([NH3+])CBr | N | 218.8 |

CCC(N)CC#N:

| ion formed | atom | proton affinity (kcal/mol) |
| --- | --- | --- |
| CCC([NH3+])CC#N | N | 213.1 |
| CCC(N)CC#[NH+] | N | 195.8 |

CCC(N)CC(C)(C)C:

| ion formed | atom | proton affinity (kcal/mol) |
| --- | --- | --- |
| CCC([NH3+])CC(C)(C)C | N | 226.5 |